Relaxed molecules, calculated positions (Å). Atoms in the order of the SMILES, hydrogens last

COC(=O)c1cc([N+](=O)[O-])n[nH]1

Bonds of each atom but hydrogen, with their lengths:
C1: O2 1.436, H13 1.082, H14 1.086, H15 1.086
O2: C1 1.436, C3 1.330
C3: O2 1.330, O4 1.207, C5 1.469
O4: C3 1.207
C5: C3 1.469, C6 1.378, N12 1.355
C6: C5 1.378, C7 1.400, H16 1.073
C7: C6 1.400, N8 1.447, N11 1.326
N8: C7 1.447, O9 1.225, O10 1.217
O9: N8 1.225
O10: N8 1.217
N11: C7 1.326, N12 1.326
N12: C5 1.355, N11 1.326, H17 1.007

Angles: C1–O2–C3 114°, O2–C3–O4 125°, O2–C3–C5 112°, O4–C3–C5 123°, C3–C5–C6 134°, C3–C5–N12 119°, C6–C5–N12 107°, C5–C6–C7 103°, C6–C7–N8 126°, C6–C7–N11 114°, N8–C7–N11 120°, C7–N8–O9 116°, C7–N8–O10 118°, O9–N8–O10 126°, C7–N11–N12 103°, C5–N12–N11 114°

atom x y z
C1 2.220 -2.523 0.528
O2 1.494 -1.286 0.449
C3 0.318 -1.378 -0.165
O4 -0.145 -2.387 -0.638
C5 -0.381 -0.087 -0.214
C6 -0.086 1.182 0.236
C7 -1.209 1.918 -0.160
N8 -1.421 3.331 0.069
O9 -0.524 3.909 0.670
O10 -2.449 3.836 -0.342
N11 -2.125 1.198 -0.794
N12 -1.595 -0.017 -0.812
H13 3.139 -2.285 1.047
H14 1.642 -3.258 1.080
H15 2.423 -2.898 -0.471
H16 0.786 1.524 0.759
H17 -2.085 -0.784 -1.242

CP(C)C1=CCC[C@H]1C1CCC1

Bonds of each atom but hydrogen, with their lengths:
C1: P2 1.835, H13 1.091, H14 1.089, H15 1.088
P2: C1 1.835, C3 1.843, C4 1.812
C3: P2 1.843, H16 1.091, H17 1.089, H18 1.090
C4: P2 1.812, C5 1.342, C8 1.523
C5: C4 1.342, C6 1.505, H19 1.081
C6: C5 1.505, C7 1.534, H20 1.094, H21 1.090
C7: C6 1.534, C8 1.542, H22 1.093, H23 1.088
C8: C4 1.523, C7 1.542, C9 1.515, H24 1.099
C9: C8 1.515, C10 1.547, C12 1.547, H25 1.094
C10: C9 1.547, C11 1.545, H26 1.088, H27 1.091
C11: C10 1.545, C12 1.543, H28 1.088, H29 1.090
C12: C9 1.547, C11 1.543, H30 1.091, H31 1.088

Angles: C1–P2–C3 99°, C1–P2–C4 101°, C3–P2–C4 99°, P2–C4–C5 127°, P2–C4–C8 122°, C5–C4–C8 111°, C4–C5–C6 112°, C5–C6–C7 102°, C6–C7–C8 106°, C4–C8–C7 103°, C4–C8–C9 116°, C7–C8–C9 112°, C8–C9–C10 121°, C8–C9–C12 118°, C10–C9–C12 88°, C9–C10–C11 88°, C10–C11–C12 88°, C9–C12–C11 88°

atom x y z
C1 1.629 1.582 -2.829
P2 0.796 0.197 -1.960
C3 2.291 -0.729 -1.410
C4 0.352 0.994 -0.394
C5 0.397 2.305 -0.111
C6 -0.071 2.608 1.287
C7 -0.788 1.311 1.684
C8 -0.179 0.207 0.797
C9 -1.189 -0.877 0.479
C10 -0.748 -2.257 -0.064
C11 -1.866 -2.894 0.791
C12 -1.844 -1.623 1.666
H13 2.386 2.061 -2.207
H14 0.894 2.324 -3.139
H15 2.103 1.186 -3.725
H16 3.005 -0.074 -0.908
H17 2.003 -1.530 -0.731
H18 2.767 -1.181 -2.280
H19 0.765 3.070 -0.781
H20 0.786 2.811 1.936
H21 -0.721 3.482 1.339
H22 -1.848 1.400 1.432
H23 -0.718 1.084 2.746
H24 0.670 -0.263 1.313
H25 -1.970 -0.466 -0.167
H26 -0.759 -2.412 -1.141
H27 0.233 -2.527 0.331
H28 -1.663 -3.849 1.270
H29 -2.796 -2.967 0.228
H30 -1.131 -1.729 2.485
H31 -2.785 -1.243 2.059